Geometry (calculated, isolated molecules, Å, at the energy minimum)

25
C6H14N2O3
O 0.925 2.019 2.265
H 1.503 -0.273 -2.067
H -3.792 -0.585 -1.943
H 0.558 -1.766 -2.238
H -0.562 0.153 -3.350
H 2.713 1.004 2.541
N -0.217 -0.751 2.214
C 1.362 -0.147 0.441
O 2.187 0.657 0.020
H -0.292 -1.145 3.141
N 0.585 -0.912 -0.345
H -0.791 0.086 2.203
C -2.943 0.026 -2.233
H -2.985 0.980 -1.699
H 1.808 -1.211 2.217
H 1.262 2.222 1.387
C 1.166 -0.369 1.943
H 1.442 0.750 3.751
O -1.775 -0.688 -1.903
H -0.165 -1.402 0.118
C -0.610 0.021 -2.262
C 0.581 -0.776 -1.783
H -2.993 0.224 -3.308
C 1.641 0.871 2.687
H -0.609 1.012 -1.794

Structure: COCCNC(=O)[C@H](N)CO

29
C7H17N3O2
H 1.802 0.062 -2.595
N 0.496 1.314 0.598
H 1.743 -3.059 1.197
H -0.670 -0.947 -0.464
C -1.864 1.919 0.340
C -3.473 0.304 0.842
H -1.855 1.564 -0.696
H 0.186 -2.282 -1.263
H 0.507 0.558 1.267
C 0.029 -1.769 -0.310
N 1.276 -1.261 0.252
H 3.092 -0.844 -2.159
O -2.241 0.876 1.214
H -4.277 1.045 0.870
C -0.477 2.375 0.736
N 2.115 -0.676 -1.976
H -3.421 -0.118 -0.166
C 1.892 -0.253 -0.608
H 2.829 0.020 -0.114
H -0.171 3.202 0.100
H 3.115 -1.977 0.938
H -0.483 2.706 1.773
C 2.196 -2.361 0.496
H 2.446 -2.907 -0.423
H -3.691 -0.488 1.552
H -2.572 2.753 0.413
C 1.021 1.013 -0.606
O 0.867 1.692 -1.610
H -0.417 -2.461 0.403

Structure: COCCNC(=O)[C@H](N)N(C)C

24
C6H12N2O4
H 2.010 1.170 -0.605
C -1.107 -0.283 0.918
C -0.135 2.524 -1.447
H -2.170 -0.496 0.812
O 1.188 2.957 -1.290
C 2.126 1.901 -1.407
H 0.065 0.469 2.380
N -0.889 0.592 2.057
H -0.250 1.922 -2.350
H -0.736 3.427 -1.512
H 0.583 -3.733 -0.156
H 0.011 -4.143 1.473
H 2.015 1.387 -2.365
O -0.426 -0.297 -1.388
C -0.664 0.375 -0.401
H -0.978 -4.576 0.048
O 0.750 -1.671 1.521
C -0.346 -1.593 1.025
H -1.494 0.328 2.822
N -0.604 1.723 -0.346
H 3.111 2.351 -1.342
C -0.295 -3.850 0.472
O -1.025 -2.616 0.516
H -0.739 2.133 0.566

Structure: COCNC(=O)[C@H](N)C(=O)OC

23
C6H12N2O3
H 1.360 1.022 2.699
H -2.955 0.178 0.367
O 2.026 2.227 1.259
H 2.209 0.175 1.371
H 3.208 1.474 -0.271
O -2.731 -1.887 0.397
H -0.584 1.167 1.214
C -1.268 -0.314 -0.618
N 0.262 0.664 0.985
C 2.474 2.261 -0.084
H -1.213 -2.831 -2.049
C 0.166 -0.167 -0.071
H -2.541 1.280 -0.779
H 1.646 2.136 -0.784
H -1.454 -3.820 -0.590
O 1.098 -0.779 -0.567
H -1.161 -0.231 -1.702
H 2.929 3.234 -0.238
C -1.768 -1.739 -0.323
C 1.513 0.976 1.625
C -1.056 -2.885 -0.971
H 0.016 -2.807 -0.807
N -2.178 0.668 -0.064

Structure: COCNC(=O)[C@H](N)C(C)=O

21
C5H11ClN2O2
H -0.681 -0.221 3.116
O 0.982 2.315 -1.594
H 2.545 1.257 -0.954
H -1.309 -2.744 0.280
O -0.431 -0.994 -1.192
H 1.422 0.341 -2.004
C -0.732 -0.875 1.180
N 0.839 0.514 -0.053
C -0.315 2.210 -2.151
N -0.055 -0.291 2.327
H -0.592 3.203 -2.490
H 0.978 0.902 0.867
Cl 0.704 -3.176 1.407
H 0.718 -0.884 2.606
H -1.743 -0.459 1.137
H -1.495 -2.699 2.058
C 1.503 1.075 -1.200
H -1.041 1.866 -1.411
C -0.889 -2.387 1.213
C -0.086 -0.466 -0.149
H -0.322 1.514 -2.993

Structure: COCNC(=O)[C@H](N)CCl